Computed tautomers (gas phase, 298.15 K, from a machine-learned potential, ±0.016 eV)

| tautomer A | tautomer B | ΔH (A to B) (eV) | ΔG (A to B) (eV) | B at equilibrium (%) |
| --- | --- | --- | --- | --- |
| CCC(Cl)[N+](=O)[O-] | CCC(Cl)=[N+]([O-])O | 0.545 | 0.536 | <1 |
| CN(C)c1c[nH]cn1 | CN(C)c1cnc[nH]1 | 0.134 | 0.128 | <1 |
| [N-]=[N+]=NC[N+](=O)[O-] | [N-]=[N+]=NC=[N+]([O-])O | 0.441 | 0.431 | <1 |
| CC(=O)CO | CC(O)=CO | 0.432 | 0.454 | <1 |
| CC(=O)CO | CC(O)C=O | 0.187 | 0.219 | <1 |
| CC(=O)CO | C=C(O)CO | 0.588 | 0.626 | <1 |
| ClC1=NOCC1 | ClC1=CCON1 | 0.711 | 0.710 | <1 |
| COCSCC=O | COCSC=CO | 0.161 | 0.208 | <1 |
| C=CCOC(=O)C(N)S | C=CCOC(O)=C(N)S | 1.033 | 0.998 | <1 |
| C=CCOC(=O)C(N)S | C=CCOC(O)C(N)=S | 0.308 | 0.320 | <1 |
| C=CCOC(=O)C(N)S | C=CCOC(O)C(=N)S | 0.727 | 0.712 | <1 |
| ON=Cc1ccn[nH]1 | ON=Cc1cc[nH]n1 | 0.052 | 0.033 | 22 |
| ON=Cc1ccn[nH]1 | ON=C=C1C=CNN1 | 2.435 | 2.372 | <1 |
| ON=Cc1ccn[nH]1 | O=NC=C1C=CNN1 | 1.629 | 1.622 | <1 |
| ON=Cc1ccn[nH]1 | O=NCc1ccn[nH]1 | 0.895 | 0.842 | <1 |